**Calculated conformers (isolated molecules, atoms numbered as in the SMILES, hydrogens last, ±0.004 eV)**

C#CCCC(=O)/C=C(/O)OC(F)(F)F

conformer: shape, energy above the lowest (eV)
1: C2-C3-C4-C5 -179°; C3-C4-C5-O6 -1°; C4-C5-C7-C8 -1°; C7-C8-O9-H21 164°; C7-C8-O10-C11 119°, 0.000
2: C2-C3-C4-C5 179°; C3-C4-C5-O6 -2°; C4-C5-C7-C8 -176°; C7-C8-O9-H21 -178°; C7-C8-O10-C11 -100°, 0.002
3: C2-C3-C4-C5 180°; C3-C4-C5-O6 0°; C4-C5-C7-C8 -1°; C7-C8-O9-H21 0°; C7-C8-O10-C11 178°, 0.004
4: C2-C3-C4-C5 -73°; C3-C4-C5-O6 -11°; C4-C5-C7-C8 6°; C7-C8-O9-H21 10°; C7-C8-O10-C11 -136°, 0.013
5: C2-C3-C4-C5 -73°; C3-C4-C5-O6 -9°; C4-C5-C7-C8 4°; C7-C8-O9-H21 -8°; C7-C8-O10-C11 135°, 0.019

C#CCCC(=O)/C=C(/O)[N+](=O)[O-]

1: C2-C3-C4-C5 -177°; C3-C4-C5-O6 21°; C4-C5-C7-C8 82°; C7-C8-O9-H19 -179°; C7-C8-N10-O11 0°; hydrogen bond O9-H···O12 1.92 Å, 0.000
2: C2-C3-C4-C5 178°; C3-C4-C5-O6 -14°; C4-C5-C7-C8 -84°; C7-C8-O9-H19 179°; C7-C8-N10-O11 0°; hydrogen bond O9-H···O12 1.92 Å, 0.000
3: C2-C3-C4-C5 -62°; C3-C4-C5-O6 -70°; C4-C5-C7-C8 75°; C7-C8-O9-H19 -178°; C7-C8-N10-O11 180°; hydrogen bond O9-H···O11 1.93 Å, 0.029
4: C2-C3-C4-C5 73°; C3-C4-C5-O6 13°; C4-C5-C7-C8 84°; C7-C8-O9-H19 -179°; C7-C8-N10-O11 0°; hydrogen bond O9-H···O12 1.92 Å, 0.054

C#CCCC(=O)/C=C(/O)c1ccc(Cl)cc1

1: C2-C3-C4-C5 -180°; C3-C4-C5-O6 2°; C4-C5-C7-C8 -174°; C7-C8-O9-H23 171°; C7-C8-C10-C11 129°, 0.000
2: C2-C3-C4-C5 -74°; C3-C4-C5-O6 -15°; C4-C5-C7-C8 -179°; C7-C8-O9-H23 171°; C7-C8-C10-C11 131°, 0.042

C#CCCC(=O)/C=C(\O)c1ccc(Cl)cc1

1: C2-C3-C4-C5 -180°; C3-C4-C5-O6 3°; C4-C5-C7-C8 -180°; C7-C8-O9-H23 0°; C7-C8-C10-C11 17°; hydrogen bond O9-H···O6 1.63 Å, 0.000
2: C2-C3-C4-C5 -67°; C3-C4-C5-O6 -58°; C4-C5-C7-C8 -179°; C7-C8-O9-H23 1°; C7-C8-C10-C11 165°; hydrogen bond O9-H···O6 1.60 Å, 0.026
3: C2-C3-C4-C5 67°; C3-C4-C5-O6 65°; C4-C5-C7-C8 178°; C7-C8-O9-H23 -1°; C7-C8-C10-C11 -164°; hydrogen bond O9-H···O6 1.61 Å, 0.027
4: C2-C3-C4-C5 67°; C3-C4-C5-O6 74°; C4-C5-C7-C8 177°; C7-C8-O9-H23 -1°; C7-C8-C10-C11 -2°; hydrogen bond O9-H···O6 1.60 Å, 0.032